Computed conformers (gas phase, atoms numbered as in the SMILES, hydrogens last, machine-learned potential, ±0.1 kcal/mol)

**C=C[C@H](N)S/C=C/CC**

conformer: shape | ΔE (kcal/mol)
- 1: C1-C2-C3-N4 0°; C2-C3-N4-H14 -66°; C2-C3-S5-C6 62°; C3-S5-C6-C7 127°; C6-C7-C8-C9 124° | 0.00
- 2: C1-C2-C3-N4 -4°; C2-C3-N4-H14 -60°; C2-C3-S5-C6 57°; C3-S5-C6-C7 -143°; C6-C7-C8-C9 -4° | 1.39
- 3: C1-C2-C3-N4 -3°; C2-C3-N4-H14 -61°; C2-C3-S5-C6 56°; C3-S5-C6-C7 -158°; C6-C7-C8-C9 -122° | 1.39
- 4: C1-C2-C3-N4 -3°; C2-C3-N4-H14 -69°; C2-C3-S5-C6 -172°; C3-S5-C6-C7 133°; C6-C7-C8-C9 3° | 1.63
- 5: C1-C2-C3-N4 9°; C2-C3-N4-H14 63°; C2-C3-S5-C6 64°; C3-S5-C6-C7 170°; C6-C7-C8-C9 -117° | 1.75

**C=C[C@H](N)S/C=C\CC**

- 1: C1-C2-C3-N4 8°; C2-C3-N4-H14 62°; C2-C3-S5-C6 62°; C3-S5-C6-C7 -172°; C6-C7-C8-C9 -108° | 0.00
- 2: C1-C2-C3-N4 -127°; C2-C3-N4-H14 -57°; C2-C3-S5-C6 -65°; C3-S5-C6-C7 -178°; C6-C7-C8-C9 -116° | 0.32
- 3: C1-C2-C3-N4 1°; C2-C3-N4-H14 -179°; C2-C3-S5-C6 70°; C3-S5-C6-C7 -107°; C6-C7-C8-C9 123° | 0.33
- 4: C1-C2-C3-N4 4°; C2-C3-N4-H14 -59°; C2-C3-S5-C6 -169°; C3-S5-C6-C7 157°; C6-C7-C8-C9 102° | 0.49
- 5: C1-C2-C3-N4 -1°; C2-C3-N4-H14 -60°; C2-C3-S5-C6 68°; C3-S5-C6-C7 -111°; C6-C7-C8-C9 -112° | 0.61

**C=C[C@H](N)S/C=C/CCl**

- 1: C1-C2-C3-N4 0°; C2-C3-N4-H14 178°; C2-C3-S5-C6 62°; C3-S5-C6-C7 145°; C6-C7-C8-Cl9 -112° | 0.00
- 2: C1-C2-C3-N4 -5°; C2-C3-N4-H14 178°; C2-C3-S5-C6 -169°; C3-S5-C6-C7 -138°; C6-C7-C8-Cl9 -118° | 0.11
- 3: C1-C2-C3-N4 1°; C2-C3-N4-H14 179°; C2-C3-S5-C6 65°; C3-S5-C6-C7 143°; C6-C7-C8-Cl9 8° | 0.45
- 4: C1-C2-C3-N4 -5°; C2-C3-N4-H14 178°; C2-C3-S5-C6 -169°; C3-S5-C6-C7 -142°; C6-C7-C8-Cl9 112° | 0.53
- 5: C1-C2-C3-N4 8°; C2-C3-N4-H14 61°; C2-C3-S5-C6 63°; C3-S5-C6-C7 -171°; C6-C7-C8-Cl9 113° | 0.65